**Reaction thermochemistry, computed (gas phase, 298.15 K, ±0.6 kcal/mol)**

| reaction | ΔH (kcal/mol) | ΔG (kcal/mol) |
| --- | --- | --- |
| CC(CO)OP(=O)(O)O → C=C(C)OP(=O)(O)O + water (O) | 11.7 | -1.2 |
| CC(CO)OP(=O)(O)O + water (O) → CC(O)CO + phosphoric acid (O=P(O)(O)O) | 5.8 | 3.3 |
| CC(CO)OP(=O)(O)O + chlorine (ClCl) → CC(OP(=O)(O)O)C(O)Cl + hydrogen chloride (Cl) | -32.1 | -31.4 |
| CC(CO)OP(=O)(O)O + methane (C) → ethane (CC) + O=P(O)(O)OCCO | 6.6 | 5.7 |
| CC(CO)OP(=O)(O)O → CC(C=O)OP(=O)(O)O + hydrogen ([H][H]) | 20.9 | 11.8 |
| CC(CO)OP(=O)(O)O + chlorine (ClCl) → O=P(O)(O)OC(CO)CCl + hydrogen chloride (Cl) | -25.9 | -25.6 |